Reaction energies (computed, gas phase, 298.15 K, ±3 kJ/mol):

{"reaction": "CC(=O)OC=CCS(C)(=O)=O + ClCl → CC(=O)OC=CC(Cl)S(C)(=O)=O + Cl", "type": "chlorination of a saturated carbon", "reaction_enthalpy_kj_per_mol": -99, "delta_g_kj_per_mol": -98, "log10_k": 17.1}
{"reaction": "CC(=O)OC=CCS(C)(=O)=O + O → CC(=O)OCC(O)CS(C)(=O)=O", "type": "addition of water to the C=C bond", "reaction_enthalpy_kj_per_mol": -46, "delta_g_kj_per_mol": 5, "log10_k": -0.9}
{"reaction": "CC(=O)OC=CCS(C)(=O)=O + C=CC=C → CC(=O)OC1CC=CCC1CS(C)(=O)=O", "type": "Diels-Alder reaction with 1,3-butadiene", "reaction_enthalpy_kj_per_mol": -171, "delta_g_kj_per_mol": -107, "log10_k": 18.7}
{"reaction": "CC(=O)OC=CCS(C)(=O)=O + C → CC=COC(C)=O + CS(C)(=O)=O", "type": "exchange of groups with methane", "reaction_enthalpy_kj_per_mol": 14, "delta_g_kj_per_mol": 4, "log10_k": -0.7}
{"reaction": "CSc1ncsn1 + ClCl → ClCSc1ncsn1 + Cl", "type": "chlorination of a saturated carbon", "reaction_enthalpy_kj_per_mol": -105, "delta_g_kj_per_mol": -103, "log10_k": 18.0}
{"reaction": "CSc1ncsn1 + OO → CS(=O)c1ncsn1 + O", "type": "oxidation of the sulfur atom with hydrogen peroxide", "reaction_enthalpy_kj_per_mol": -180, "delta_g_kj_per_mol": -175, "log10_k": 30.7}
{"reaction": "CSc1ncsn1 + O[N+](=O)[O-] → CSc1nsc([N+](=O)[O-])n1 + O", "type": "nitration of the aromatic ring with nitric acid", "reaction_enthalpy_kj_per_mol": -86, "delta_g_kj_per_mol": -81, "log10_k": 14.2}
{"reaction": "CSc1ncsn1 + ClCl → CSc1nsc(Cl)n1 + Cl", "type": "chlorination of the aromatic ring", "reaction_enthalpy_kj_per_mol": -111, "delta_g_kj_per_mol": -109, "log10_k": 19.1}
{"reaction": "CC(CN(C)C)CC(F)(F)F + ClCl → CC(CN(C)CCl)CC(F)(F)F + Cl", "type": "chlorination of a saturated carbon", "reaction_enthalpy_kj_per_mol": -142, "delta_g_kj_per_mol": -140, "log10_k": 24.6}
{"reaction": "CC(CN(C)C)CC(F)(F)F + C → CC(C)CC(F)(F)F + CN(C)C", "type": "exchange of groups with methane", "reaction_enthalpy_kj_per_mol": 18, "delta_g_kj_per_mol": 12, "log10_k": -2.0}
{"reaction": "CC(CN(C)C)CC(F)(F)F + ClCl → CN(C)CC(CCl)CC(F)(F)F + Cl", "type": "chlorination of a saturated carbon", "reaction_enthalpy_kj_per_mol": -118, "delta_g_kj_per_mol": -116, "log10_k": 20.2}
{"reaction": "CC(CN(C)C)CC(F)(F)F + C → CCCC(F)(F)F + CCN(C)C", "type": "exchange of groups with methane", "reaction_enthalpy_kj_per_mol": 17, "delta_g_kj_per_mol": 5, "log10_k": -0.9}
{"reaction": "COCc1cc(F)c[nH]1 + ClCl → COCc1cc(F)c(Cl)[nH]1 + Cl", "type": "chlorination of the aromatic ring", "reaction_enthalpy_kj_per_mol": -107, "delta_g_kj_per_mol": -105, "log10_k": 18.4}
{"reaction": "COCc1cc(F)c[nH]1 + ClCl → COC(Cl)c1cc(F)c[nH]1 + Cl", "type": "chlorination of a saturated carbon", "reaction_enthalpy_kj_per_mol": -136, "delta_g_kj_per_mol": -134, "log10_k": 23.5}
{"reaction": "COCc1cc(F)c[nH]1 + O[N+](=O)[O-] → COCc1cc(F)c([N+](=O)[O-])[nH]1 + O", "type": "nitration of the aromatic ring with nitric acid", "reaction_enthalpy_kj_per_mol": -117, "delta_g_kj_per_mol": -110, "log10_k": 19.3}
{"reaction": "COCc1cc(F)c[nH]1 + C → COC + Cc1cc(F)c[nH]1", "type": "exchange of groups with methane", "reaction_enthalpy_kj_per_mol": 22, "delta_g_kj_per_mol": 14, "log10_k": -2.4}
{"reaction": "CC(C)C1CC(C(F)(F)F)CO1 + C → CC + CCC1CC(C(F)(F)F)CO1", "type": "exchange of groups with methane", "reaction_enthalpy_kj_per_mol": 18, "delta_g_kj_per_mol": 13, "log10_k": -2.3}
{"reaction": "CC(C)C1CC(C(F)(F)F)CO1 + ClCl → CC(C)C1OCC(C(F)(F)F)C1Cl + Cl", "type": "chlorination of a saturated carbon", "reaction_enthalpy_kj_per_mol": -115, "delta_g_kj_per_mol": -113, "log10_k": 19.8}
{"reaction": "CC(C)C1CC(C(F)(F)F)CO1 + ClCl → CC(C)C1CC(C(F)(F)F)C(Cl)O1 + Cl", "type": "chlorination of a saturated carbon", "reaction_enthalpy_kj_per_mol": -138, "delta_g_kj_per_mol": -135, "log10_k": 23.6}
{"reaction": "CC(C)C1CC(C(F)(F)F)CO1 + C → CC1CC(C(F)(F)F)CO1 + CCC", "type": "exchange of groups with methane", "reaction_enthalpy_kj_per_mol": 19, "delta_g_kj_per_mol": 10, "log10_k": -1.7}
{"reaction": "CC(=O)CC(=O)c1cccc([N+](=O)[O-])c1 + [H][H] → CC(=O)CC(O)c1cccc([N+](=O)[O-])c1", "type": "hydrogenation of the C=O bond", "reaction_enthalpy_kj_per_mol": -72, "delta_g_kj_per_mol": -36, "log10_k": 6.3}
{"reaction": "CC(=O)CC(=O)c1cccc([N+](=O)[O-])c1 + CO → COC(C)(O)CC(=O)c1cccc([N+](=O)[O-])c1", "type": "addition of methanol to the carbonyl group", "reaction_enthalpy_kj_per_mol": -44, "delta_g_kj_per_mol": 15, "log10_k": -2.5}
{"reaction": "CC(=O)CC(=O)c1cccc([N+](=O)[O-])c1 + C → CCC(C)=O + O=Cc1cccc([N+](=O)[O-])c1", "type": "exchange of groups with methane", "reaction_enthalpy_kj_per_mol": 30, "delta_g_kj_per_mol": 16, "log10_k": -2.8}
{"reaction": "CC(=O)CC(=O)c1cccc([N+](=O)[O-])c1 + O → CC(O)(O)CC(=O)c1cccc([N+](=O)[O-])c1", "type": "hydration of the carbonyl group", "reaction_enthalpy_kj_per_mol": -33, "delta_g_kj_per_mol": 18, "log10_k": -3.2}